Calculated vibrations of NCCO/N=C/N(O)[C@H](CN)Nc1noc(S(=O)(=O)CO)n1, C8H17N7O6S (gas phase, harmonic)

Harmonic vibrations (cm^-1): 14, 32, 40, 58, 65, 77, 95, 101, 120, 140, 149, 166, 195, 206, 208, 226, 237, 265, 282, 295, 318, 323, 339, 351, 359, 374, 384, 400, 413, 447, 492, 510, 524, 545, 549, 584, 614, 665, 689, 708, 752, 769, 792, 847, 861, 889, 894, 916, 932, 934, 955, 959, 967, 1009, 1015, 1031, 1065, 1073, 1088, 1124, 1145, 1151, 1155, 1162, 1190, 1206, 1230, 1238, 1261, 1277, 1282, 1302, 1311, 1343, 1345, 1358, 1384, 1399, 1409, 1415, 1437, 1443, 1474, 1482, 1496, 1509, 1512, 1528, 1530, 1586, 1628, 1647, 1656, 1671, 3022, 3026, 3027, 3038, 3051, 3075, 3102, 3120, 3123, 3186, 3244, 3489, 3503, 3570, 3588, 3595, 3603
Zero-point energy: 801.2 kJ/mol
Entropy at 298.15 K (vibrations below 60 cm^-1 counted as 60): 653.3 J/(mol K)
Rotational constants (GHz): 0.396, 0.172, 0.130